A distorted molecule, calculated positions (bohr) and forces (hartree/bohr, ±0.00018). Atoms in the order of the SMILES, hydrogens last

CSC=C=O

Energy above the relaxed shape: 0.0121 hartree

atom x y z Fx Fy Fz
C1 -1.709 2.168 -0.600 -0.0122 0.0239 -0.0084
S2 -1.772 -0.572 1.410 -0.0094 0.0031 -0.0029
C3 0.614 -2.379 0.038 0.0108 0.0440 0.0651
C4 2.759 -2.272 1.278 0.0493 0.0100 0.0264
O5 4.678 -2.055 2.410 -0.0400 -0.0070 -0.0223
H6 -3.321 3.487 -0.099 0.0224 -0.0153 0.0018
H7 0.128 3.111 -0.517 -0.0055 0.0021 0.0077
H8 -1.987 1.780 -2.603 -0.0027 -0.0106 0.0015
H9 0.476 -3.495 -1.443 -0.0126 -0.0504 -0.0689